**Bond lengths and angles (computed, isolated molecules, atoms numbered as in the SMILES, hydrogens last)**

C=C/C=C(\C(=O)SC)[C@@H]1CO1:

bond: length (Å)
C1=C2: 1.340
C2-C3: 1.450
C3=C4: 1.349
C4-C5: 1.485
C5=O6: 1.211
C5-S7: 1.781
S7-C8: 1.797
C4-C9: 1.490
C9-C10: 1.467
C10-O11: 1.430
O11-C9: 1.422

angle: value (degrees)
C1-C2-C3: 120.7
C2-C3-C4: 127.9
C3-C4-C5: 123.1
C3-C4-C9: 120.1
C5-C4-C9: 116.8
C4-C5-O6: 125.4
C4-C5-S7: 113.3
O6-C5-S7: 121.3
C5-S7-C8: 98.1
C4-C9-C10: 121.5
C4-C9-O11: 116.6
C10-C9-O11: 59.3
C9-C10-O11: 58.8
C10-O11-C9: 61.9

C=C/C=C(/C(=O)SC)[S@@](C)=O:

bond: length (Å)
C1=C2: 1.341
C2-C3: 1.450
C3=C4: 1.348
C4-C5: 1.482
C5=O6: 1.215
C5-S7: 1.773
S7-C8: 1.797
C4-S9: 1.804
S9-C10: 1.800
S9=O11: 1.481

angle: value (degrees)
C1-C2-C3: 120.0
C2-C3-C4: 128.9
C3-C4-C5: 122.4
C3-C4-S9: 125.8
C5-C4-S9: 111.7
C4-C5-O6: 121.4
C4-C5-S7: 116.8
O6-C5-S7: 121.7
C5-S7-C8: 97.7
C4-S9-C10: 96.3
C4-S9-O11: 109.2
C10-S9-O11: 105.9